Isomers of C11H19ClN2O2, computed (isolated molecules, 298.15 K, ±0.011 eV)

isomer: relative enthalpy (eV)
O=C(NC1CC1)N[C@H]1[C@@H](CO)CCC[C@H]1Cl: 0.061
O=C(NC1CC1)N[C@H]1[C@@H](CO)CCC[C@@H]1Cl: 0.107
O=C(NC1CC1)N[C@H]1[C@H](CO)CCC[C@@H]1Cl: 0.000
O=C(NC1CC1)N[C@H]1[C@H](CO)CCC[C@H]1Cl: 0.070